Heats of reaction (calculated, isolated molecules, 298.15 K, machine-learned potential, ±0.5 kcal/mol)

reaction                                            type                                           ΔH (kcal/mol)
C=CCC#CCCN + hydrogen, [H][H] → C=CCC=CCCN          hydrogenation of the C#C bond to C=C           -38.3
C=CCC#CCCN + hydrogen chloride, Cl → CC(Cl)CC#CCCN  addition of hydrogen chloride to the C=C bond  -18.0
C=CCC#CCCN + water, O → NCCC#CCCCO                  addition of water to the C=C bond              -10.0
C=CCC#CCCN + water, O → CC(O)CC#CCCN                addition of water to the C=C bond              -14.0
C=CCC#CCF + water, O → CC(O)CC#CCF                  addition of water to the C=C bond              -14.4
C=CCC#CCF + hydrogen, [H][H] → CCCC#CCF             hydrogenation of the C=C bond                  -31.1
C=CCC#CCF + water, O → OCCCC#CCF                    addition of water to the C=C bond              -9.8
C=CCC#CCF + hydrogen, [H][H] → C=CCC=CCF            hydrogenation of the C#C bond to C=C           -41.8